Isomers (computed, gas phase, 298.15 K, ±0.9 kJ/mol)

C7H13O2P

isomer: relative enthalpy (kJ/mol)
- C#CC[C@H](O)[C@@H](O)P(C)C: 0.0
- C#CC[C@H](O)[C@H](O)P(C)C: 0.6

C10H16N2Si

- CN(/C=C/c1ccc(N)cc1)C[SiH3]: 0.0
- CN(/C=C\c1ccc(N)cc1)C[SiH3]: 9.6

C10H19NO

- C=CCC/C(=N\CC(C)C)OC: 0.0
- C=CCC/C(=N/CC(C)C)OC: 20.5

C12H17N

- C[C@H]1CCC[C@@H](c2ccccc2)N1: 0.0
- C[C@H]1CCC[C@H](c2ccccc2)N1: 12.1